Electron affinities of radicals, calculated (isolated molecules, 298.15 K, ±0.03 eV):

{"radical": "O=C(NC1CCCC1)C12CSCCC1CCC[N]2", "anion": "O=C(NC1CCCC1)C12CSCCC1CCC[N-]2", "electron_affinity_ev": 1.685}
{"radical": "O=C([N]C1CCCC1)C12CSCCC1CCCN2", "anion": "O=C([N-]C1CCCC1)C12CSCCC1CCCN2", "electron_affinity_ev": 3.145}